Computed bonds broken and formed (gas phase, 298.15 K, bond dissociation enthalpies in kJ/mol, machine-learned potential, ±2 kJ/mol)

CCc1ccnc(NC(C)=O)n1 + methane, C → CCCc1ccnc(NC(C)=O)n1 + hydrogen, [H][H]: ΔH 51.5 kJ/mol
  broken: C-H in CCc1ccnc(NC(C)=O)n1 426.8, C-H in methane, C 438.0
  formed: C-C in CCCc1ccnc(NC(C)=O)n1 377.9, H-H in hydrogen, [H][H] 435.4

CCc1ccnc(SC)n1 + chloromethane, CCl → dimethyl sulfide, CSC + CCc1ccnc(Cl)n1: ΔH 15.5 kJ/mol
  broken: S-C in CCc1ccnc(SC)n1 361.2, C-Cl in chloromethane, CCl 349.7
  formed: S-C in dimethyl sulfide, CSC 304.5, C-Cl in CCc1ccnc(Cl)n1 390.9

CCc1ccnc([N+](=O)[O-])n1 + hydrogen bromide, Br → O=[N+]([O-])c1nccc(CCBr)n1 + hydrogen, [H][H]: ΔH 57.2 kJ/mol
  broken: C-H in CCc1ccnc([N+](=O)[O-])n1 427.9, Br-H in hydrogen bromide, Br 364.7
  formed: C-Br in O=[N+]([O-])c1nccc(CCBr)n1 300.0, H-H in hydrogen, [H][H] 435.4

CCc1nccc(C(C)(C)C)n1 + hydrogen chloride, Cl → chloromethane, CCl + CCc1nccc(C(C)C)n1: ΔH 38.4 kJ/mol
  broken: C-C in CCc1nccc(C(C)(C)C)n1 319.6, Cl-H in hydrogen chloride, Cl 431.1
  formed: C-Cl in chloromethane, CCl 349.7, C-H in CCc1nccc(C(C)C)n1 362.6